# Electron affinities of radicals (calculated, gas phase, 298.15 K, ±2 kJ/mol)

radical: anion; electron affinity (kJ/mol)
- N#Cc1nc(C[NH])co1: N#Cc1nc(C[NH-])co1; 146